## Calculated deprotonation enthalpy by substituent (gas phase, 298.15 K, from a machine-learned potential, ±0.02 eV)

substituent,molecule,product,deprotonation enthalpy (eV)
4-methylphenyl,CC(=O)Cc1ccc(C)cc1,CC(=O)[CH-]c1ccc(C)cc1,15.231
H,CC(C)=O,[CH2-]C(C)=O,16.027
chloro,CC(=O)CCl,CC(=O)[CH-]Cl,15.497
carboxy,CC(=O)CC(=O)O,CC(=O)[CH-]C(=O)O,14.332
methoxycarbonyl,COC(=O)CC(C)=O,COC(=O)[CH-]C(C)=O,14.844
methoxy,COCC(C)=O,CO[CH-]C(C)=O,15.865
formyl,CC(=O)CC=O,CC(=O)[CH-]C=O,14.629
hydroxy,CC(=O)CO,CC(=O)[CH-]O,15.745